Enthalpies of homolysis (computed, gas phase, 298.15 K, ±0.5 kcal/mol)

**C#CCCN(C)[N+](=O)[O-]**

{"bond": "C-C", "radicals_formed": "[C]#C + [CH2]CN(C)[N+](=O)[O-]", "enthalpy_of_homolysis_kcal_per_mol": 125.9}
{"bond": "C-C", "radicals_formed": "C#C[CH2] + [CH2]N(C)[N+](=O)[O-]", "enthalpy_of_homolysis_kcal_per_mol": 71.5}
{"bond": "C-N", "radicals_formed": "C#CC[CH2] + C[N][N+](=O)[O-]", "enthalpy_of_homolysis_kcal_per_mol": 86.1}
{"bond": "C-N", "radicals_formed": "C#CCC[N][N+](=O)[O-] + methyl radical ([CH3])", "enthalpy_of_homolysis_kcal_per_mol": 85.2}
{"bond": "C-H", "radicals_formed": "[C]#CCCN(C)[N+](=O)[O-] + hydrogen atom ([H])", "enthalpy_of_homolysis_kcal_per_mol": 133.5}
{"bond": "C-H", "radicals_formed": "C#C[CH]CN(C)[N+](=O)[O-] + hydrogen atom ([H])", "enthalpy_of_homolysis_kcal_per_mol": 89.6}
{"bond": "C-H", "radicals_formed": "C#CC[CH]N(C)[N+](=O)[O-] + hydrogen atom ([H])", "enthalpy_of_homolysis_kcal_per_mol": 95.9}
{"bond": "C-H", "radicals_formed": "C#CCCN([CH2])[N+](=O)[O-] + hydrogen atom ([H])", "enthalpy_of_homolysis_kcal_per_mol": 93.3}
{"bond": "N-N", "radicals_formed": "C#CCC[N]C + O=[N+][O-]", "enthalpy_of_homolysis_kcal_per_mol": 46.9}

**CN=CCC(C)=O**

{"bond": "C-N", "radicals_formed": "methyl radical ([CH3]) + CC(=O)CC=[N]", "enthalpy_of_homolysis_kcal_per_mol": 74.6}
{"bond": "C-C", "radicals_formed": "[CH]=NC + [CH2]C(C)=O", "enthalpy_of_homolysis_kcal_per_mol": 83.5}
{"bond": "C-C", "radicals_formed": "[CH2]C=NC + acetyl radical (C[C]=O)", "enthalpy_of_homolysis_kcal_per_mol": 71.6}
{"bond": "C-C", "radicals_formed": "CN=CC[C]=O + methyl radical ([CH3])", "enthalpy_of_homolysis_kcal_per_mol": 84.6}
{"bond": "C-H", "radicals_formed": "[CH2]N=CCC(C)=O + hydrogen atom ([H])", "enthalpy_of_homolysis_kcal_per_mol": 88.6}
{"bond": "C-H", "radicals_formed": "CN=[C]CC(C)=O + hydrogen atom ([H])", "enthalpy_of_homolysis_kcal_per_mol": 96.7}
{"bond": "C-H", "radicals_formed": "CN=C[CH]C(C)=O + hydrogen atom ([H])", "enthalpy_of_homolysis_kcal_per_mol": 88.6}
{"bond": "C-H", "radicals_formed": "[CH2]C(=O)CC=NC + hydrogen atom ([H])", "enthalpy_of_homolysis_kcal_per_mol": 96.1}

**C=CCC(=O)Cl**

{"bond": "C-C", "radicals_formed": "vinyl radical ([CH]=C) + [CH2]C(=O)Cl", "enthalpy_of_homolysis_kcal_per_mol": 95.7}
{"bond": "C-C", "radicals_formed": "allyl radical ([CH2]C=C) + O=[C]Cl", "enthalpy_of_homolysis_kcal_per_mol": 71.7}
{"bond": "C-Cl", "radicals_formed": "C=CC[C]=O + chlorine atom ([Cl])", "enthalpy_of_homolysis_kcal_per_mol": 84.2}
{"bond": "C-H", "radicals_formed": "[CH]=CCC(=O)Cl + hydrogen atom ([H])", "enthalpy_of_homolysis_kcal_per_mol": 111.5}
{"bond": "C-H", "radicals_formed": "C=[C]CC(=O)Cl + hydrogen atom ([H])", "enthalpy_of_homolysis_kcal_per_mol": 109.8}
{"bond": "C-H", "radicals_formed": "C=C[CH]C(=O)Cl + hydrogen atom ([H])", "enthalpy_of_homolysis_kcal_per_mol": 81.2}

**CNC1CCOCC1**

{"bond": "C-N", "radicals_formed": "methyl radical ([CH3]) + [NH]C1CCOCC1", "enthalpy_of_homolysis_kcal_per_mol": 82.0}
{"bond": "C-N", "radicals_formed": "C[NH] + [CH]1CCOCC1", "enthalpy_of_homolysis_kcal_per_mol": 83.0}
{"bond": "C-H", "radicals_formed": "[CH2]NC1CCOCC1 + hydrogen atom ([H])", "enthalpy_of_homolysis_kcal_per_mol": 92.0}
{"bond": "N-H", "radicals_formed": "C[N]C1CCOCC1 + hydrogen atom ([H])", "enthalpy_of_homolysis_kcal_per_mol": 94.9}
{"bond": "C-H", "radicals_formed": "CN[C]1CCOCC1 + hydrogen atom ([H])", "enthalpy_of_homolysis_kcal_per_mol": 91.3}
{"bond": "C-H", "radicals_formed": "CNC1[CH]COCC1 + hydrogen atom ([H])", "enthalpy_of_homolysis_kcal_per_mol": 101.1}
{"bond": "C-H", "radicals_formed": "CNC1C[CH]OCC1 + hydrogen atom ([H])", "enthalpy_of_homolysis_kcal_per_mol": 96.3}

**CN(C)C1=CCCC1**

{"bond": "C-N", "radicals_formed": "methyl radical ([CH3]) + C[N]C1=CCCC1", "enthalpy_of_homolysis_kcal_per_mol": 67.2}
{"bond": "C-N", "radicals_formed": "C[N]C + [C]1=CCCC1", "enthalpy_of_homolysis_kcal_per_mol": 98.7}
{"bond": "C-H", "radicals_formed": "[CH2]N(C)C1=CCCC1 + hydrogen atom ([H])", "enthalpy_of_homolysis_kcal_per_mol": 90.1}
{"bond": "C-H", "radicals_formed": "CN(C)C1=[C]CCC1 + hydrogen atom ([H])", "enthalpy_of_homolysis_kcal_per_mol": 114.3}
{"bond": "C-H", "radicals_formed": "CN(C)C1=C[CH]CC1 + hydrogen atom ([H])", "enthalpy_of_homolysis_kcal_per_mol": 83.7}
{"bond": "C-H", "radicals_formed": "CN(C)C1=CC[CH]C1 + hydrogen atom ([H])", "enthalpy_of_homolysis_kcal_per_mol": 96.6}
{"bond": "C-H", "radicals_formed": "CN(C)C1=CCC[CH]1 + hydrogen atom ([H])", "enthalpy_of_homolysis_kcal_per_mol": 86.3}

**C#CCC=NCC#N**

{"bond": "C-C", "radicals_formed": "[C]#C + [CH2]C=NCC#N", "enthalpy_of_homolysis_kcal_per_mol": 113.1}
{"bond": "C-C", "radicals_formed": "C#C[CH2] + [CH]=NCC#N", "enthalpy_of_homolysis_kcal_per_mol": 79.6}
{"bond": "C-N", "radicals_formed": "C#CCC=[N] + [CH2]C#N", "enthalpy_of_homolysis_kcal_per_mol": 65.6}
{"bond": "C-C", "radicals_formed": "C#CCC=N[CH2] + [C]#N", "enthalpy_of_homolysis_kcal_per_mol": 105.6}
{"bond": "C-H", "radicals_formed": "[C]#CCC=NCC#N + hydrogen atom ([H])", "enthalpy_of_homolysis_kcal_per_mol": 133.7}
{"bond": "C-H", "radicals_formed": "C#C[CH]C=NCC#N + hydrogen atom ([H])", "enthalpy_of_homolysis_kcal_per_mol": 81.1}
{"bond": "C-H", "radicals_formed": "C#CC[C]=NCC#N + hydrogen atom ([H])", "enthalpy_of_homolysis_kcal_per_mol": 99.5}
{"bond": "C-H", "radicals_formed": "C#CCC=N[CH]C#N + hydrogen atom ([H])", "enthalpy_of_homolysis_kcal_per_mol": 83.4}